## Calculated enthalpies of isomers (gas phase, 298.15 K)

### C8H12N2O3S2 (±0.2 kcal/mol)

isomer	relative enthalpy (kcal/mol)
N#C[C@@H]1CC[C@H](SCC=O)[C@H]1S(N)(=O)=O	0.0
N#C[C@@H]1CC[C@@H](SCC=O)[C@@H]1S(N)(=O)=O	0.6
N#C[C@@H]1CC[C@H](SCC=O)[C@@H]1S(N)(=O)=O	2.4
N#C[C@@H]1CC[C@@H](SCC=O)[C@H]1S(N)(=O)=O	2.7

### C10H15N (±0.5 kcal/mol)

isomer	relative enthalpy (kcal/mol)
CCC[C@@H](N)c1ccccc1	0.0
CC(C)(C)C=C=CCCC#N	37.2
CC(C)(C)CC=C=CCC#N	40.2
C=C/C=C/C=C/C=C/N(C)C	51.1

### C7H9BrO (±0.19 kcal/mol)

isomer	relative enthalpy (kcal/mol)
OC/C=C/C=C/C=C\Br	0.0
OC/C=C/C=C/C=C/Br	0.8
OC/C=C/C=C\C=C/Br	1.7
OC/C=C/C=C\C=C\Br	2.0

### C7H10F3NO (±0.2 kcal/mol)

isomer	relative enthalpy (kcal/mol)
N[C@@H]1CCC=C[C@H]1OC(F)(F)F	0.0
N[C@@H]1CCC=C[C@@H]1OC(F)(F)F	0.7